Calculated reaction enthalpies from bond strengths (isolated molecules, 298.15 K, bond dissociation enthalpies in kJ/mol, from a machine-learned potential, ±2 kJ/mol)

C#CCCN(C=O)CCN + [H][H] -> C#CCC + NCCNC=O: ΔH -56 kJ/mol
  broken: C-N in C#CCCN(C=O)CCN 395, H-H in [H][H] 435
  formed: C-H in C#CCC 428, N-H in NCCNC=O 458